**Effects of one substituent, calculated (gas phase, 298.15 K, from a machine-learned potential, ±0.5 kcal/mol)**

Bond dissociation enthalpy

substituent,molecule,product,bond dissociation enthalpy (kcal/mol)
silyl,COP(OC)OC[SiH3],CO[P]OC + [O]C[SiH3],88.2
dimethylphosphino,COP(OC)OCP(C)C,CO[P]OC + CP(C)C[O],88.4
methyl,CCOP(OC)OC,CC[O] + CO[P]OC,95.6
2-hydroxyethyl,COP(OC)OCCCO,CO[P]OC + [O]CCCO,96.4
oxiranyl,COP(OC)OCC1CO1,CO[P]OC + [O]CC1CO1,96.9

substituent,molecule,product,bond dissociation enthalpy (kcal/mol)
ethyl,CCCOC(=O)CCC,CC[CH]OC(=O)CCC + [H],98.2
H,CCCOC(C)=O,CC[CH]OC(C)=O + [H],98.2
nitrosooxy,CCCOC(=O)CON=O,CC[CH]OC(=O)CON=O + [H],98.6
acetoxy,CCCOC(=O)COC(C)=O,CC[CH]OC(=O)COC(C)=O + [H],98.8
acetyl,CCCOC(=O)CC(C)=O,CC[CH]OC(=O)CC(C)=O + [H],98.8

Proton affinity

substituent,molecule,product,proton affinity (kcal/mol)
chloro,CC(O)CCl,CC([OH2+])CCl,186.8
nitrosooxy,CC(O)CON=O,CC([OH2+])CON=O,189.7
sulfooxy,CC(O)COS(=O)(=O)O,CC([OH2+])COS(=O)(=O)O,192.9
isopropyl,CC(C)CC(C)O,CC(C)CC(C)[OH2+],194.4
methoxy,COCC(C)O,COCC(C)[OH2+],197.8